Geometry and vibrations of C1CC[C@]2(CCS[C@@H]3CCC[C@H]4C[C@@H]43)CCCO[C@H]2C1, C18H30OS, calculated (isolated molecules, Å, at the energy minimum)

50
C1CC[C@]2(CCS[C@@H]3CCC[C@H]4C[C@@H]43)CCCO[C@H]2C1
C 3.36 -2.41 2.17
C 2.99 -2.84 0.75
C 3.02 -1.65 -0.21
C 2.15 -0.48 0.25
C 0.65 -0.85 0.27
C 0.01 -0.95 -1.10
S -1.71 -1.51 -1.05
C -2.49 -0.07 -0.28
C -4.01 -0.38 -0.07
C -4.94 0.85 -0.25
C -4.83 1.55 -1.65
C -3.51 1.08 -2.20
C -2.15 1.63 -2.53
C -2.47 1.19 -1.12
C 2.41 0.76 -0.62
C 1.71 1.99 -0.06
C 2.09 2.18 1.40
O 1.87 1.01 2.17
C 2.60 -0.10 1.67
C 2.51 -1.24 2.65
H 4.41 -2.11 2.18
H 3.27 -3.26 2.85
H 3.68 -3.61 0.40
H 2.00 -3.29 0.75
H 4.05 -1.29 -0.30
H 2.72 -1.96 -1.22
H 0.12 -0.11 0.87
H 0.51 -1.80 0.78
H 0.52 -1.69 -1.73
H 0.03 0.00 -1.63
H -2.01 0.10 0.68
H -4.16 -0.80 0.92
H -4.31 -1.15 -0.79
H -5.96 0.53 -0.07
H -4.70 1.58 0.53
H -5.66 1.26 -2.30
H -4.87 2.63 -1.53
H -3.56 0.06 -2.55
H -1.97 2.69 -2.64
H -1.56 1.00 -3.18
H -2.65 2.06 -0.50
H 3.49 0.94 -0.64
H 2.11 0.58 -1.66
H 1.98 2.88 -0.62
H 0.62 1.88 -0.14
H 3.16 2.44 1.47
H 1.51 2.97 1.87
H 3.66 0.20 1.60
H 1.47 -1.55 2.77
H 2.85 -0.90 3.63

Frequencies (harmonic, cm-1): 11, 22, 44, 62, 99, 138, 149, 152, 158, 205, 219, 261, 264, 279, 310, 323, 330, 358, 366, 380, 400, 420, 439, 462, 478, 496, 514, 543, 561, 573, 599, 682, 726, 752, 766, 781, 803, 818, 850, 851, 858, 867, 880, 881, 889, 895, 914, 929, 952, 965, 976, 994, 999, 1022, 1025, 1039, 1054, 1066, 1074, 1086, 1092, 1101, 1112, 1116, 1132, 1141, 1153, 1155, 1179, 1180, 1208, 1210, 1215, 1218, 1221, 1248, 1254, 1265, 1278, 1282, 1286, 1292, 1302, 1319, 1327, 1332, 1335, 1348, 1349, 1364, 1366, 1373, 1378, 1380, 1382, 1389, 1397, 1402, 1410, 1419, 1449, 1468, 1484, 1487, 1487, 1491, 1494, 1498, 1500, 1503, 1508, 1510, 1512, 1520, 2922, 2974, 3008, 3015, 3019, 3030, 3035, 3036, 3038, 3046, 3049, 3050, 3056, 3060, 3069, 3073, 3077, 3080, 3082, 3084, 3092, 3096, 3096, 3101, 3103, 3104, 3119, 3123, 3125, 3217
Zero-point energy: 1195 kJ/mol
Entropy at 298.15 K (vibrations below 60 cm^-1 counted as 60): 579.8 J/(mol K)
Rotational constants (GHz): 0.584, 0.168, 0.156